Molecules in contact (calculated, isolated molecules, best geometry found, against the relaxed molecules far apart, ±0.4 kJ/mol)

{"pair": "N#CCCO[SiH3] with methanethiol, CS", "interaction_energy_kj_per_mol": -18.6, "closest_contact": "N···H 2.60 Å"}